**Calculated bond lengths and angles of NN[C@@H]1CCC[C@@]2(C(=O)OC3CCCCC3)CCC[C@H]12 (isolated molecules, atoms numbered as in the SMILES, hydrogens last)**

bond     length (Å)
N1-N2    1.425
N2-C3    1.459
C3-C4    1.532
C4-C5    1.529
C5-C6    1.532
C6-C7    1.526
C7-C8    1.525
C8=O9    1.206
C8-O10   1.346
O10-C11  1.443
C11-C12  1.515
C12-C13  1.527
C13-C14  1.525
C14-C15  1.525
C15-C16  1.527
C7-C17   1.542
C17-C18  1.548
C18-C19  1.549
C19-C20  1.529
C20-C3   1.521
C20-C7   1.541
C16-C11  1.517

angle       value (degrees)
N1-N2-C3    114.3
N2-C3-C4    110.8
N2-C3-C20   110.6
C4-C3-C20   107.7
C3-C4-C5    112.8
C4-C5-C6    112.8
C5-C6-C7    110.5
C6-C7-C8    108.5
C6-C7-C17   116.0
C6-C7-C20   108.2
C8-C7-C17   108.0
C8-C7-C20   116.1
C17-C7-C20  100.2
C7-C8-O9    124.3